Conformers of O=C(O)CCC(=O)OC(F)(F)F, calculated (gas phase, atoms numbered as in the SMILES, hydrogens last, from a machine-learned potential, ±0.004 eV):

conformer,shape,relative energy (eV)
1,O1-C2-O3-H13 -1°; O1-C2-C4-C5 8°; C2-C4-C5-C6 68°; C4-C5-C6-O7 13°; C5-C6-O8-C9 -177°,0.000
2,O1-C2-O3-H13 0°; O1-C2-C4-C5 -4°; C2-C4-C5-C6 -68°; C4-C5-C6-O7 -17°; C5-C6-O8-C9 178°,0.001
3,O1-C2-O3-H13 0°; O1-C2-C4-C5 0°; C2-C4-C5-C6 -180°; C4-C5-C6-O7 0°; C5-C6-O8-C9 -180°,0.034
4,O1-C2-O3-H13 0°; O1-C2-C4-C5 -2°; C2-C4-C5-C6 58°; C4-C5-C6-O7 -152°; C5-C6-O8-C9 180°,0.060
5,O1-C2-O3-H13 2°; O1-C2-C4-C5 -160°; C2-C4-C5-C6 63°; C4-C5-C6-O7 5°; C5-C6-O8-C9 -178°,0.071